Calculated conformers of OC[C@](CCl)(NC[C@]12CCC[C@@H]1C[C@@H]1C[C@@H]12)[C@H]1CCSC1 (isolated molecules, atoms numbered as in the SMILES, hydrogens last, ±0.4 kJ/mol)

conformer: shape | relative energy (kJ/mol)
1: H22-O1-C2-C3 -66°; O1-C2-C3-C4 82°; C2-C3-C4-Cl5 -60°; C2-C3-N6-C7 166°; C3-N6-C7-C8 176°; hydrogen bond N6-H···O1 2.19 Å | 0.0
2: H22-O1-C2-C3 -180°; O1-C2-C3-C4 167°; C2-C3-C4-Cl5 178°; C2-C3-N6-C7 51°; C3-N6-C7-C8 175° | 8.6
3: H22-O1-C2-C3 -163°; O1-C2-C3-C4 58°; C2-C3-C4-Cl5 62°; C2-C3-N6-C7 76°; C3-N6-C7-C8 -175° | 13.3
4: H22-O1-C2-C3 172°; O1-C2-C3-C4 168°; C2-C3-C4-Cl5 62°; C2-C3-N6-C7 45°; C3-N6-C7-C8 172° | 17.7